**Bonds broken and formed (calculated, isolated molecules, 298.15 K, bond dissociation enthalpies in kJ/mol, ±2 kJ/mol)**

C#Cc1cccc(Cc2ccccc2)n1 + N -> C#Cc1cccc(N)n1 + Cc1ccccc1: ΔH -0.2 kJ/mol
  broken: C-C in C#Cc1cccc(Cc2ccccc2)n1 366.6, N-H in N 448.6
  formed: C-N in C#Cc1cccc(N)n1 440.7, C-H in Cc1ccccc1 374.7

CC(=N)c1ccccc1 + BrBr -> N=C(CBr)c1ccccc1 + Br: ΔH -32.4 kJ/mol
  broken: C-H in CC(=N)c1ccccc1 391.0, Br-Br in BrBr 192.5
  formed: C-Br in N=C(CBr)c1ccccc1 251.2, H-Br in Br 364.7

COCCF + BrBr -> Br + COCC(F)Br: ΔH -48.3 kJ/mol
  broken: H-C in COCCF 418.1, Br-Br in BrBr 192.5
  formed: H-Br in Br 364.7, C-Br in COCC(F)Br 294.2